Computed effects of one substituent (gas phase, 298.15 K, ±2 kJ/mol)

Bond dissociation enthalpy:

{"substituent": "methyl", "molecule": "Cc1cccc(C(=O)OCS)c1", "product": "Cc1cccc([C]=O)c1 + [O]CS", "bond_dissociation_enthalpy_kj_per_mol": 417.1}
{"substituent": "benzyl", "molecule": "O=C(OCS)c1cccc(Cc2ccccc2)c1", "product": "O=[C]c1cccc(Cc2ccccc2)c1 + [O]CS", "bond_dissociation_enthalpy_kj_per_mol": 417.3}
{"substituent": "hydroxy", "molecule": "O=C(OCS)c1cccc(O)c1", "product": "O=[C]c1cccc(O)c1 + [O]CS", "bond_dissociation_enthalpy_kj_per_mol": 417.8}
{"substituent": "acetoxy", "molecule": "CC(=O)Oc1cccc(C(=O)OCS)c1", "product": "CC(=O)Oc1cccc([C]=O)c1 + [O]CS", "bond_dissociation_enthalpy_kj_per_mol": 418.2}
{"substituent": "methoxycarbonyl", "molecule": "COC(=O)c1cccc(C(=O)OCS)c1", "product": "COC(=O)c1cccc([C]=O)c1 + [O]CS", "bond_dissociation_enthalpy_kj_per_mol": 418.5}
{"substituent": "trifluoromethyl", "molecule": "O=C(OCS)c1cccc(C(F)(F)F)c1", "product": "O=[C]c1cccc(C(F)(F)F)c1 + [O]CS", "bond_dissociation_enthalpy_kj_per_mol": 419.9}
{"substituent": "cyano", "molecule": "N#Cc1cccc(C(=O)OCS)c1", "product": "N#Cc1cccc([C]=O)c1 + [O]CS", "bond_dissociation_enthalpy_kj_per_mol": 420.7}
{"substituent": "methylsulfonyl", "molecule": "CS(=O)(=O)c1cccc(C(=O)OCS)c1", "product": "CS(=O)(=O)c1cccc([C]=O)c1 + [O]CS", "bond_dissociation_enthalpy_kj_per_mol": 421.1}

{"substituent": "cyano", "molecule": "CC(C#N)CN(C)C", "product": "[CH3] + CN(C)C[CH]C#N", "bond_dissociation_enthalpy_kj_per_mol": 342.5}
{"substituent": "amino", "molecule": "CC(N)CN(C)C", "product": "[CH3] + CN(C)C[CH]N", "bond_dissociation_enthalpy_kj_per_mol": 343.0}
{"substituent": "carbamoyl", "molecule": "CC(CN(C)C)C(N)=O", "product": "[CH3] + CN(C)C[CH]C(N)=O", "bond_dissociation_enthalpy_kj_per_mol": 353.1}
{"substituent": "tert-butyl", "molecule": "CC(CN(C)C)C(C)(C)C", "product": "[CH3] + CN(C)C[CH]C(C)(C)C", "bond_dissociation_enthalpy_kj_per_mol": 359.3}
{"substituent": "hydroxy", "molecule": "CC(O)CN(C)C", "product": "[CH3] + CN(C)C[CH]O", "bond_dissociation_enthalpy_kj_per_mol": 359.7}
{"substituent": "ethyl", "molecule": "CCC(C)CN(C)C", "product": "CC[CH]CN(C)C + [CH3]", "bond_dissociation_enthalpy_kj_per_mol": 366.9}
{"substituent": "bromo", "molecule": "CC(Br)CN(C)C", "product": "[CH3] + CN(C)C[CH]Br", "bond_dissociation_enthalpy_kj_per_mol": 375.7}
{"substituent": "fluoro", "molecule": "CC(F)CN(C)C", "product": "[CH3] + CN(C)C[CH]F", "bond_dissociation_enthalpy_kj_per_mol": 385.5}

Deprotonation enthalpy:

{"substituent": "methylsulfonyl", "molecule": "CC(=O)OC(CC#N)CS(C)(=O)=O", "product": "[CH2-]C(=O)OC(CC#N)CS(C)(=O)=O", "deprotonation_enthalpy_kj_per_mol": 1467.2}
{"substituent": "methoxycarbonyl", "molecule": "COC(=O)CC(CC#N)OC(C)=O", "product": "[CH2-]C(=O)OC(CC#N)CC(=O)OC", "deprotonation_enthalpy_kj_per_mol": 1506.9}
{"substituent": "methoxymethyl", "molecule": "COCCC(CC#N)OC(C)=O", "product": "[CH2-]C(=O)OC(CC#N)CCOC", "deprotonation_enthalpy_kj_per_mol": 1511.7}
{"substituent": "H", "molecule": "CC(=O)OC(C)CC#N", "product": "[CH2-]C(=O)OC(C)CC#N", "deprotonation_enthalpy_kj_per_mol": 1512.2}
{"substituent": "allyl", "molecule": "C=CCCC(CC#N)OC(C)=O", "product": "C=CCCC(CC#N)OC([CH2-])=O", "deprotonation_enthalpy_kj_per_mol": 1512.3}
{"substituent": "dimethylamino", "molecule": "CC(=O)OC(CC#N)CN(C)C", "product": "[CH2-]C(=O)OC(CC#N)CN(C)C", "deprotonation_enthalpy_kj_per_mol": 1515.9}
{"substituent": "4-aminophenyl", "molecule": "CC(=O)OC(CC#N)Cc1ccc(N)cc1", "product": "[CH2-]C(=O)OC(CC#N)Cc1ccc(N)cc1", "deprotonation_enthalpy_kj_per_mol": 1519.8}